Computed effects of one substituent (isolated molecules, 298.15 K, ±0.03 eV):

**Hydrogenation of the C=O bond with [H][H]**

| substituent | molecule | product | reaction enthalpy (eV) |
| --- | --- | --- | --- |
| 4-methylphenyl | COC(=O)C(=O)c1ccc(C)cc1 | COC(=O)C(O)c1ccc(C)cc1 | -0.856 |
| 2-hydroxyethyl | COC(=O)C(=O)CCO | COC(=O)C(O)CCO | -0.920 |
| cyclopropyl | COC(=O)C(=O)C1CC1 | COC(=O)C(O)C1CC1 | -0.828 |
| methoxycarbonyl | COC(=O)C(=O)C(=O)OC | COC(=O)C(O)C(=O)OC | -1.206 |
| 4-chlorophenyl | COC(=O)C(=O)c1ccc(Cl)cc1 | COC(=O)C(O)c1ccc(Cl)cc1 | -0.892 |
| propynyl | CC#CC(=O)C(=O)OC | CC#CC(O)C(=O)OC | -0.911 |
| H | COC(=O)C=O | COC(=O)CO | -1.126 |

**Hydrolysis of the C(=O)-N bond with O**

| substituent | molecule | product | reaction enthalpy (eV) |
| --- | --- | --- | --- |
| acetoxy | CC(=O)OCOC(=O)NCCO | CC(=O)OCOC(=O)O + NCCO | 0.390 |
| formyl | O=CCOC(=O)NCCO | NCCO + O=CCOC(=O)O | 0.390 |
| cyano | N#CCOC(=O)NCCO | N#CCOC(=O)O + NCCO | 0.411 |
| ethyl | CCCOC(=O)NCCO | CCCOC(=O)O + NCCO | 0.346 |
| cyclopropyl | O=C(NCCO)OCC1CC1 | NCCO + O=C(O)OCC1CC1 | 0.339 |
| phenyl | O=C(NCCO)OCc1ccccc1 | NCCO + O=C(O)OCc1ccccc1 | 0.364 |
| isopropyl | CC(C)COC(=O)NCCO | CC(C)COC(=O)O + NCCO | 0.351 |
| tert-butyl | CC(C)(C)COC(=O)NCCO | CC(C)(C)COC(=O)O + NCCO | 0.346 |
| acetyl | CC(=O)COC(=O)NCCO | CC(=O)COC(=O)O + NCCO | 0.384 |
| methyl | CCOC(=O)NCCO | CCOC(=O)O + NCCO | 0.346 |
| H | COC(=O)NCCO | COC(=O)O + NCCO | 0.348 |
| dimethylamino | CN(C)COC(=O)NCCO | CN(C)COC(=O)O + NCCO | 0.366 |
| methylthio | CSCOC(=O)NCCO | CSCOC(=O)O + NCCO | 0.358 |
| hydroxymethyl | O=C(NCCO)OCCO | NCCO + O=C(O)OCCO | 0.350 |
| methoxy | COCOC(=O)NCCO | COCOC(=O)O + NCCO | 0.318 |
| benzyl | O=C(NCCO)OCCc1ccccc1 | NCCO + O=C(O)OCCc1ccccc1 | 0.412 |
| hydroxy | O=C(NCCO)OCO | NCCO + O=C(O)OCO | 0.366 |
| bromo | O=C(NCCO)OCBr | NCCO + O=C(O)OCBr | 0.389 |
| amino | NCOC(=O)NCCO | NCCO + NCOC(=O)O | 0.333 |
| trifluoromethyl | O=C(NCCO)OCC(F)(F)F | NCCO + O=C(O)OCC(F)(F)F | 0.401 |
| methoxycarbonyl | COC(=O)COC(=O)NCCO | COC(=O)COC(=O)O + NCCO | 0.447 |
| ethynyl | C#CCOC(=O)NCCO | C#CCOC(=O)O + NCCO | 0.369 |
| chloro | O=C(NCCO)OCCl | NCCO + O=C(O)OCCl | 0.294 |
| fluoro | O=C(NCCO)OCF | NCCO + O=C(O)OCF | 0.382 |
| nitro | O=C(NCCO)OC[N+](=O)[O-] | NCCO + O=C(O)OC[N+](=O)[O-] | 0.451 |
| aminomethyl | NCCOC(=O)NCCO | NCCO + NCCOC(=O)O | 0.405 |
| methylsulfonyl | CS(=O)(=O)COC(=O)NCCO | CS(=O)(=O)COC(=O)O + NCCO | 0.493 |
| vinyl | C=CCOC(=O)NCCO | C=CCOC(=O)O + NCCO | 0.346 |
| mercapto | O=C(NCCO)OCS | NCCO + O=C(O)OCS | 0.365 |
| carboxy | O=C(O)COC(=O)NCCO | NCCO + O=C(O)COC(=O)O | 0.438 |